Calculated electron affinities of radicals (gas phase, 298.15 K, ±0.02 eV):

{"radical": "CSC1CC[C](C#N)C1", "anion": "CSC1CC[C-](C#N)C1", "electron_affinity_ev": 1.345}
{"radical": "C=COC(=O)CCC[O]", "anion": "C=COC(=O)CCC[O-]", "electron_affinity_ev": 2.150}
{"radical": "C=NOC(=O)[CH]COC", "anion": "C=NOC(=O)[CH-]COC", "electron_affinity_ev": 2.180}
{"radical": "C=COC(=O)[CH]CCO", "anion": "C=COC(=O)[CH-]CCO", "electron_affinity_ev": 2.377}